Bond lengths and angles, computed (isolated molecules, atoms numbered as in the SMILES, hydrogens last)

O=CN1CCSC1

{"bond": "O1=C2", "length_angstrom": 1.211}
{"bond": "C2-N3", "length_angstrom": 1.366}
{"bond": "N3-C4", "length_angstrom": 1.449}
{"bond": "C4-C5", "length_angstrom": 1.525}
{"bond": "C5-S6", "length_angstrom": 1.817}
{"bond": "S6-C7", "length_angstrom": 1.842}
{"bond": "C7-N3", "length_angstrom": 1.442}

{"angle": "O1-C2-N3", "value_degrees": 125.1}
{"angle": "C2-N3-C4", "value_degrees": 121.3}
{"angle": "C2-N3-C7", "value_degrees": 119.8}
{"angle": "C4-N3-C7", "value_degrees": 111.9}
{"angle": "N3-C4-C5", "value_degrees": 106.0}
{"angle": "C4-C5-S6", "value_degrees": 104.9}
{"angle": "C5-S6-C7", "value_degrees": 93.0}
{"angle": "S6-C7-N3", "value_degrees": 105.9}

O=CN1CO[C@@]2(OC(F)(F)F)NCN(CCc3ccccc3)[C@@H]2C1

{"bond": "O1=C2", "length_angstrom": 1.210}
{"bond": "C2-N3", "length_angstrom": 1.370}
{"bond": "N3-C4", "length_angstrom": 1.438}
{"bond": "C4-O5", "length_angstrom": 1.441}
{"bond": "O5-C6", "length_angstrom": 1.383}
{"bond": "C6-O7", "length_angstrom": 1.446}
{"bond": "O7-C8", "length_angstrom": 1.344}
{"bond": "C8-F9", "length_angstrom": 1.333}
{"bond": "C8-F10", "length_angstrom": 1.329}
{"bond": "C8-F11", "length_angstrom": 1.330}
{"bond": "C6-N12", "length_angstrom": 1.426}
{"bond": "N12-C13", "length_angstrom": 1.479}
{"bond": "C13-N14", "length_angstrom": 1.472}
{"bond": "N14-C15", "length_angstrom": 1.449}
{"bond": "C15-C16", "length_angstrom": 1.529}
{"bond": "C16-C17", "length_angstrom": 1.504}
{"bond": "C17:C18", "length_angstrom": 1.395}
{"bond": "C18:C19", "length_angstrom": 1.390}
{"bond": "C19:C20", "length_angstrom": 1.391}
{"bond": "C20:C21", "length_angstrom": 1.390}
{"bond": "C21:C22", "length_angstrom": 1.391}
{"bond": "N14-C23", "length_angstrom": 1.439}
{"bond": "C23-C24", "length_angstrom": 1.516}
{"bond": "C24-N3", "length_angstrom": 1.468}
{"bond": "C23-C6", "length_angstrom": 1.519}
{"bond": "C22:C17", "length_angstrom": 1.394}

{"angle": "O1-C2-N3", "value_degrees": 124.9}
{"angle": "C2-N3-C4", "value_degrees": 119.2}
{"angle": "C2-N3-C24", "value_degrees": 118.2}
{"angle": "C4-N3-C24", "value_degrees": 116.6}
{"angle": "N3-C4-O5", "value_degrees": 112.8}
{"angle": "C4-O5-C6", "value_degrees": 109.3}
{"angle": "O5-C6-O7", "value_degrees": 109.2}
{"angle": "O5-C6-N12", "value_degrees": 113.6}
{"angle": "O5-C6-C23", "value_degrees": 112.0}
{"angle": "O7-C6-N12", "value_degrees": 111.1}
{"angle": "O7-C6-C23", "value_degrees": 106.1}
{"angle": "N12-C6-C23", "value_degrees": 104.5}
{"angle": "C6-O7-C8", "value_degrees": 119.8}
{"angle": "O7-C8-F9", "value_degrees": 112.8}